## Bond dissociation enthalpies, computed (gas phase, 298.15 K, from a machine-learned potential, ±0.6 kcal/mol)

### CC(=O)Nc1cccc(CCO)c1

bond: radicals formed; bond dissociation enthalpy (kcal/mol)
- C-H: CC(=O)Nc1cc[c]c(CCO)c1 + hydrogen atom, [H]; 113.4
- C-H: CC(=O)Nc1[c]ccc(CCO)c1 + hydrogen atom, [H]; 113.2
- C-H: CC(=O)Nc1[c]c(CCO)ccc1 + hydrogen atom, [H]; 113.1
- C-H: CC(=O)Nc1c[c]cc(CCO)c1 + hydrogen atom, [H]; 112.6
- C-N: CC([NH])=O + OCCc1c[c]ccc1; 109.8
- O-H: CC(=O)Nc1cccc(CC[O])c1 + hydrogen atom, [H]; 106.0
- C-C: CC(=O)Nc1c[c]ccc1 + [CH2]CO; 104.4
- C-H: [CH2]C(=O)Nc1cccc(CCO)c1 + hydrogen atom, [H]; 97.9
- N-H: CC(=O)[N]c1cccc(CCO)c1 + hydrogen atom, [H]; 96.6
- C-O: [CH2]Cc1cccc(NC(C)=O)c1 + hydroxyl radical, [OH]; 95.9
- C-H: CC(=O)Nc1cccc(C[CH]O)c1 + hydrogen atom, [H]; 95.7
- C-H: CC(=O)Nc1cccc([CH]CO)c1 + hydrogen atom, [H]; 90.7
- C-C: methyl radical, [CH3] + O=[C]Nc1cccc(CCO)c1; 87.9
- C-N: acetyl radical, C[C]=O + [NH]c1cccc(CCO)c1; 83.3
- C-C: [CH2]c1cccc(NC(C)=O)c1 + [CH2]O; 76.0

### CC(=O)Nc1cnc(CO)nc1

- C-N: CC([NH])=O + OCc1nc[c]cn1; 110.5
- O-H: CC(=O)Nc1cnc(C[O])nc1 + hydrogen atom, [H]; 109.0
- C-H: CC(=O)Nc1[c]nc(CO)nc1 + hydrogen atom, [H]; 105.3
- C-C: CC(=O)Nc1cn[c]nc1 + [CH2]O; 100.9
- C-H: [CH2]C(=O)Nc1cnc(CO)nc1 + hydrogen atom, [H]; 98.1
- N-H: CC(=O)[N]c1cnc(CO)nc1 + hydrogen atom, [H]; 97.7
- C-C: methyl radical, [CH3] + O=[C]Nc1cnc(CO)nc1; 89.3
- C-O: [CH2]c1ncc(NC(C)=O)cn1 + hydroxyl radical, [OH]; 84.9
- C-N: acetyl radical, C[C]=O + [NH]c1cnc(CO)nc1; 83.5
- C-H: CC(=O)Nc1cnc([CH]O)nc1 + hydrogen atom, [H]; 79.8

### Cc1cccc(Cc2ccccc2)c1

- C-H: Cc1cccc(Cc2cc[c]cc2)c1 + hydrogen atom, [H]; 112.9
- C-H: Cc1cc[c]c(Cc2ccccc2)c1 + hydrogen atom, [H]; 112.8
- C-H: Cc1[c]ccc(Cc2ccccc2)c1 + hydrogen atom, [H]; 112.8
- C-H: Cc1cccc(Cc2[c]cccc2)c1 + hydrogen atom, [H]; 112.5
- C-H: Cc1[c]c(Cc2ccccc2)ccc1 + hydrogen atom, [H]; 112.5
- C-H: Cc1cccc(Cc2c[c]ccc2)c1 + hydrogen atom, [H]; 112.4
- C-H: Cc1c[c]cc(Cc2ccccc2)c1 + hydrogen atom, [H]; 112.3
- C-C: methyl radical, [CH3] + [c]1cccc(Cc2ccccc2)c1; 103.0
- C-C: [CH2]c1cccc(C)c1 + phenyl radical, [c]1ccccc1; 90.4
- C-C: Cc1c[c]ccc1 + benzyl radical, [CH2]c1ccccc1; 90.4
- C-H: [CH2]c1cccc(Cc2ccccc2)c1 + hydrogen atom, [H]; 89.4
- C-H: Cc1cccc([CH]c2ccccc2)c1 + hydrogen atom, [H]; 82.9